# Proton affinities (computed, isolated molecules, 298.15 K, ±2 kJ/mol)

## C#CCCC(O)(S)C#N

| ion formed | atom | proton affinity (kJ/mol) |
| --- | --- | --- |
| C#CCCC(O)(S)C#[NH+] | N | 793.9 |
| C#CCCC([OH2+])(S)C#N | O | 764.9 |
| C#CCCC(O)([SH2+])C#N | S | 764.7 |

## NC(=O)c1ccc(Cl)cn1

| ion formed | atom | proton affinity (kJ/mol) |
| --- | --- | --- |
| NC(=O)c1ccc(Cl)c[nH+]1 | N | 899.2 |
| NC(=[OH+])c1ccc(Cl)cn1 | O | 884.0 |

## C=CC1CCCC1S

| ion formed | atom | proton affinity (kJ/mol) |
| --- | --- | --- |
| C=CC1CCCC1[SH2+] | S | 823.5 |

## COc1coc(N(C)C)n1

| ion formed | atom | proton affinity (kJ/mol) |
| --- | --- | --- |
| COc1coc(N(C)C)[nH+]1 | N | 957.3 |
| COc1coc([NH+](C)C)n1 | N | 880.8 |
| C[OH+]c1coc(N(C)C)n1 | O | 792.9 |